Computed electron affinities of radicals (isolated molecules, 298.15 K, ±0.5 kcal/mol)

| radical | anion | electron affinity (kcal/mol) |
| --- | --- | --- |
| [CH2]S(=O)(=O)CC(O)CO | [CH2-]S(=O)(=O)CC(O)CO | 62.6 |
| CS(=O)(=O)[CH]C(O)CO | CS(=O)(=O)[CH-]C(O)CO | 59.2 |
| CS(=O)(=O)CC([O])CO | CS(=O)(=O)CC([O-])CO | 69.1 |
| CS(=O)(=O)CC(O)C[O] | CS(=O)(=O)CC(O)C[O-] | 69.7 |
| [CH2]S(=O)C(O)C(O)Cc1ccc(C(F)(F)F)cc1 | [CH2-]S(=O)C(O)C(O)Cc1ccc(C(F)(F)F)cc1 | 57.4 |
| CS(=O)[C](O)C(O)Cc1ccc(C(F)(F)F)cc1 | CS(=O)[C-](O)C(O)Cc1ccc(C(F)(F)F)cc1 | 42.8 |
| CSC([O])C(O)CCl | CSC([O-])C(O)CCl | 70.9 |
| CSC(O)C([O])CCl | CSC(O)C([O-])CCl | 74.1 |